Computed heats of reaction (isolated molecules, 298.15 K, machine-learned potential, ±0.9 kcal/mol):

{"reaction": "CC(=O)OC(CC1CC1)C(=O)NCC(C)C + water (O) ⇌ CC(=O)OC(CC1CC1)C(=O)O + CC(C)CN", "heat_of_reaction_kcal_per_mol": 10.4}
{"reaction": "CC(=O)OC(CC1CC1)C(=O)NCC(C)C + hydrogen ([H][H]) ⇌ CC(=O)OC(CC(C)C)C(=O)NCC(C)C", "heat_of_reaction_kcal_per_mol": -35.7}